**Isomers, computed (gas phase, 298.15 K)**

C6H9NO4 (±0.02 eV):

isomer: ΔH relative to the lowest isomer listed (eV)
- CC(=O)CC(=O)NCC(=O)O: 0.000
- CC(=O)N[C@@H](CC=O)C(=O)O: 0.118
- COC(=O)CCC(=O)C(N)=O: 0.296
- CN(CC=O)C(=O)CC(=O)O: 0.628
- O=C[C@@H]1CN(C(=O)O)CCO1: 1.031
- NC(=O)[C@@H](O)/C=C\C(=O)CO: 1.144
- CO/C=C/C(=O)OCC(N)=O: 1.162
- COC(=O)[C@@H]1NC(=O)[C@@H]1CO: 1.298
- NC(=O)[C@@H](O)C(=O)C[C@@H]1CO1: 1.730
- CC/C(O)=C/C(=O)C[N+](=O)[O-]: 3.724
- COC(=O)[C@@H]1CC[C@H]1[N+](=O)[O-]: 4.118
- CC(=O)C/C=C/CO[N+](=O)[O-]: 5.510

C9H15ClO2 (±0.01 eV):

- CC[C@@]1(OC)CO[C@@H](/C=C\Cl)C1: 0.000
- CC[C@@]1(OC)CO[C@@H](/C=C/Cl)C1: 0.003
- CC[C@@]1(OC)CO[C@H](/C=C/Cl)C1: 0.011
- CC[C@@]1(OC)CO[C@H](/C=C\Cl)C1: 0.016

C16H24N2O3 (±0.013 eV):

- OCC[C@@]1(OCc2ccncn2)CC[C@H]2COCC[C@@H]2C1: 0.000
- OCC[C@@]1(OCc2ccncn2)CC[C@H]2COCC[C@H]2C1: 0.164
- OCC[C@@]1(OCc2ccncn2)CC[C@@H]2COCC[C@H]2C1: 0.197
- OCC[C@@]1(OCc2ccncn2)CC[C@@H]2COCC[C@@H]2C1: 0.329

C6H3ClF2N4O (±0.01 eV):

- N#Cc1[nH]nc(C(F)(F)/C=N/O)c1Cl: 0.000
- N#Cc1[nH]nc(C(F)(F)/C=N\O)c1Cl: 0.112